## Conformers, computed (isolated molecules, atoms numbered as in the SMILES, hydrogens last, ±0.1 kcal/mol)

### O=C(/C=C(\O)C1CC1)C[N+](=O)[O-]

conformer: shape | energy above the lowest (kcal/mol)
- 1: O1-C2-C3-C4 0°; C3-C4-O5-H14 0°; C3-C4-C6-C7 145°; O1-C2-C9-N10 1°; C2-C9-N10-O11 89°; hydrogen bond O5-H···O1 1.66 Å | 0.00
- 2: O1-C2-C3-C4 0°; C3-C4-O5-H14 0°; C3-C4-C6-C7 34°; O1-C2-C9-N10 176°; C2-C9-N10-O11 89°; hydrogen bond O5-H···O1 1.63 Å | 0.44
- 3: O1-C2-C3-C4 0°; C3-C4-O5-H14 0°; C3-C4-C6-C7 -32°; O1-C2-C9-N10 1°; C2-C9-N10-O11 90°; hydrogen bond O5-H···O1 1.66 Å | 2.03

### C#CCC(=S)[S@](C)=O

- 1: C2-C3-C4-S5 6°; C3-C4-S6-C7 114° | 0.00
- 2: C2-C3-C4-S5 101°; C3-C4-S6-C7 106° | 0.47
- 3: C2-C3-C4-S5 -99°; C3-C4-S6-C7 128° | 1.09
- 4: C2-C3-C4-S5 -147°; C3-C4-S6-C7 -95° | 2.90
- 5: C2-C3-C4-S5 101°; C3-C4-S6-C7 -82° | 3.59

### CCCc1ccc(C#N)cc1

- 1: C1-C2-C3-C4 180°; C2-C3-C4-C5 -89° | 0.00
- 2: C1-C2-C3-C4 -64°; C2-C3-C4-C5 -74° | 0.07
- 3: C1-C2-C3-C4 180°; C2-C3-C4-C5 -180° | 1.00

### N#Cc1cccc(S)c1

conformer: shape; energy above the lowest (kcal/mol)
- 1: C6-C7-S8-H13 -176°; 0.00
- 2: C6-C7-S8-H13 -1°; 0.12

### NCOC(=O)c1cccc(O)c1

conformer: shape | energy above the lowest (kcal/mol)
- 1: H13-N1-C2-O3 -61°; N1-C2-O3-C4 -179°; C2-O3-C4-O5 0°; O3-C4-C6-C7 0°; C9-C10-O11-H20 180° | 0.00
- 2: H13-N1-C2-O3 -61°; N1-C2-O3-C4 -180°; C2-O3-C4-O5 0°; O3-C4-C6-C7 180°; C9-C10-O11-H20 -180° | 0.44
- 3: H13-N1-C2-O3 -61°; N1-C2-O3-C4 180°; C2-O3-C4-O5 0°; O3-C4-C6-C7 180°; C9-C10-O11-H20 0° | 0.56
- 4: H13-N1-C2-O3 -61°; N1-C2-O3-C4 179°; C2-O3-C4-O5 0°; O3-C4-C6-C7 1°; C9-C10-O11-H20 0° | 0.71

### CC(C)(C)[C@H](C#N)CS(C)(=O)=O

- 1: C1-C2-C5-C6 -54°; C2-C5-C8-S9 -156°; C5-C8-S9-C10 -75° | 0.00
- 2: C1-C2-C5-C6 -54°; C2-C5-C8-S9 -142°; C5-C8-S9-C10 -177° | 2.58
- 3: C1-C2-C5-C6 67°; C2-C5-C8-S9 -149°; C5-C8-S9-C10 75° | 3.64
- 4: C1-C2-C5-C6 173°; C2-C5-C8-S9 63°; C5-C8-S9-C10 53° | 3.82
- 5: C1-C2-C5-C6 177°; C2-C5-C8-S9 63°; C5-C8-S9-C10 158° | 5.39